Bonds broken and formed (computed, isolated molecules, 298.15 K, bond dissociation enthalpies in kcal/mol, ±0.5 kcal/mol)

C1=CCC(C2CC2)CC1 + BrBr (bromine) → BrC1CC1C1CC=CCC1 + Br (hydrogen bromide)
Broken: C-H in C1=CCC(C2CC2)CC1 108.8, Br-Br in BrBr (bromine) 46.0
Formed: C-Br in BrC1CC1C1CC=CCC1 78.1, H-Br in Br (hydrogen bromide) 87.2
ΔH = 154.8 - 165.3 = -10.5 kcal/mol

C1=CCCCC1 (cyclohexene) + F (hydrogen fluoride) → FC1CC=CCC1 + [H][H] (hydrogen)
Broken: C-H in C1=CCCCC1 (cyclohexene) 98.8, F-H in F (hydrogen fluoride) 136.3
Formed: C-F in FC1CC=CCC1 115.1, H-H in [H][H] (hydrogen) 104.1
ΔH = 235.1 - 219.2 = 15.9 kcal/mol

CC#CC1C=CCCC1 + [H][H] (hydrogen) → C1=CCCCC1 (cyclohexene) + C#CC (propyne)
Broken: C-C in CC#CC1C=CCCC1 107.3, H-H in [H][H] (hydrogen) 104.1
Formed: C-H in C1=CCCCC1 (cyclohexene) 83.9, C-H in C#CC (propyne) 133.4
ΔH = 211.4 - 217.3 = -5.9 kcal/mol

CC#CC1CC=CCC1 + N (ammonia) → CC#CN + C1=CCCCC1 (cyclohexene)
Broken: C-C in CC#CC1CC=CCC1 123.4, N-H in N (ammonia) 107.2
Formed: C-N in CC#CN 118.8, C-H in C1=CCCCC1 (cyclohexene) 98.8
ΔH = 230.6 - 217.6 = 13.0 kcal/mol

CC(=O)C1CC=CCC1 + O (water) → CC(=O)O (acetic acid) + C1=CCCCC1 (cyclohexene)
Broken: C-C in CC(=O)C1CC=CCC1 82.0, O-H in O (water) 118.6
Formed: C-O in CC(=O)O (acetic acid) 109.3, C-H in C1=CCCCC1 (cyclohexene) 98.8
ΔH = 200.6 - 208.1 = -7.5 kcal/mol

CC(C)C1CC=CCC1 + Cl (hydrogen chloride) → CC(C)C1CC=CCC1Cl + [H][H] (hydrogen)
Broken: C-H in CC(C)C1CC=CCC1 98.5, Cl-H in Cl (hydrogen chloride) 103.0
Formed: C-Cl in CC(C)C1CC=CCC1Cl 85.4, H-H in [H][H] (hydrogen) 104.1
ΔH = 201.5 - 189.5 = 12.0 kcal/mol